Computed geometry of O=C(O[C@H]1CCN1)[C@H]1CCO[C@]2(C#Cc3ccnnc3)CNO[C@@H]12, C16H18N4O4 (isolated molecules, Å, at the energy minimum)

Rotational constants (GHz): 0.316, 0.209, 0.169

42
O=C(O[C@H]1CCN1)[C@H]1CCO[C@]2(C#Cc3ccnnc3)CNO[C@@H]12
H -0.10 -0.87 4.21
H 1.98 1.57 1.36
H 0.30 3.17 -1.09
C 0.91 0.93 4.86
O 1.50 1.02 -0.98
O -1.78 -1.23 -1.40
H 1.66 -2.02 -3.43
C 1.77 -1.33 -2.60
H -3.08 3.05 0.72
H 2.54 -0.60 -2.86
C 0.49 -0.01 3.92
H 2.51 -1.40 -0.57
C -1.99 3.27 -1.25
H -0.77 1.46 0.77
N -1.06 2.35 0.38
H 3.10 -2.71 -1.62
C 0.54 -0.69 1.55
C -0.64 2.62 -0.97
C -2.48 2.50 -0.00
O 1.25 -3.02 -0.87
C 0.54 0.69 -1.63
C -1.13 -3.19 -0.23
C 0.88 0.20 2.61
H -2.97 1.56 -0.26
H -1.15 -4.03 -0.92
H 0.65 0.83 5.90
N 1.65 1.99 4.57
H -0.56 -2.46 -2.52
N -2.27 -2.29 -0.48
H -2.41 -1.74 0.37
C 2.24 -2.10 -1.37
C 1.66 1.34 2.36
H -1.97 4.34 -1.10
C 0.08 -2.32 -0.53
O -0.56 1.43 -1.79
C 0.31 -1.39 0.59
H 0.00 -0.34 -3.38
H -2.44 3.02 -2.21
H -1.17 -3.55 0.80
N 2.03 2.20 3.31
C 0.42 -0.61 -2.41
C -0.49 -1.65 -1.78